Vibrations, computed (gas phase, harmonic)

**CNCSCOc1conn1, C5H9N3O2S**

Vibrational wavenumbers, cm⁻¹: 26, 34, 54, 83, 139, 184, 210, 276, 283, 369, 422, 463, 524, 630, 651, 671, 702, 714, 755, 775, 790, 880, 963, 970, 979, 1004, 1056, 1131, 1140, 1155, 1198, 1260, 1299, 1309, 1319, 1331, 1361, 1426, 1452, 1467, 1477, 1497, 1512, 1534, 1658, 2999, 3058, 3082, 3085, 3121, 3127, 3154, 3306, 3544
Zero-point energy: 404.4 kJ/mol
Entropy at 298.15 K (vibrations below 60 cm^-1 counted as 60): 444.8 J/(mol K)
Rotational constants (GHz): 1.602, 0.663, 0.558

**O=S(=O)(CC1CC1)NCC(F)(F)F, C6H10F3NO2S**

Vibrational wavenumbers, cm⁻¹: 32, 39, 63, 91, 104, 138, 187, 209, 274, 301, 326, 337, 354, 398, 443, 507, 538, 543, 570, 631, 663, 767, 784, 816, 848, 860, 881, 897, 950, 981, 1008, 1057, 1084, 1123, 1146, 1152, 1179, 1184, 1205, 1209, 1230, 1257, 1292, 1302, 1318, 1392, 1419, 1427, 1452, 1471, 1479, 1496, 1520, 3062, 3073, 3127, 3148, 3152, 3154, 3193, 3236, 3249, 3582
Zero-point energy: 454.0 kJ/mol
Entropy at 298.15 K (vibrations below 60 cm^-1 counted as 60): 481.6 J/(mol K)
Rotational constants (GHz): 0.931, 0.503, 0.386

**C=C(C)/C=C/[C@@H]1C[C@@H]1C(F)(F)F, C9H11F3**

Vibrational wavenumbers, cm⁻¹: 35, 41, 71, 115, 156, 196, 217, 236, 277, 319, 347, 417, 439, 490, 524, 530, 542, 608, 676, 722, 784, 841, 859, 866, 882, 907, 952, 989, 996, 1029, 1045, 1068, 1071, 1080, 1137, 1177, 1185, 1196, 1227, 1288, 1304, 1334, 1351, 1404, 1420, 1452, 1457, 1490, 1504, 1510, 1664, 1703, 3035, 3097, 3133, 3140, 3146, 3156, 3165, 3194, 3196, 3237, 3251
Zero-point energy: 477.8 kJ/mol
Entropy at 298.15 K (vibrations below 60 cm^-1 counted as 60): 455.5 J/(mol K)
Rotational constants (GHz): 1.817, 0.447, 0.410

**N=C(CF)CS, C3H6FNS**

Vibrational wavenumbers, cm⁻¹: 68, 93, 201, 240, 292, 393, 500, 599, 714, 789, 865, 916, 1024, 1068, 1073, 1129, 1205, 1265, 1280, 1355, 1443, 1474, 1499, 1715, 2706, 3053, 3071, 3112, 3151, 3456
Zero-point energy: 237.8 kJ/mol
Entropy at 298.15 K (vibrations below 60 cm^-1 counted as 60): 352.4 J/(mol K)
Rotational constants (GHz): 5.456, 1.524, 1.347

**CC(=O)NCNC(=O)[C@@H](N)Cc1ccccc1, C12H17N3O2**

Vibrational wavenumbers, cm⁻¹: 16, 20, 23, 39, 48, 60, 65, 90, 145, 161, 233, 242, 262, 287, 332, 344, 410, 411, 421, 473, 502, 518, 541, 582, 606, 616, 629, 653, 711, 717, 755, 770, 825, 861, 869, 881, 903, 924, 935, 989, 1006, 1007, 1019, 1025, 1050, 1060, 1085, 1101, 1114, 1138, 1142, 1163, 1174, 1199, 1233, 1238, 1263, 1278, 1299, 1332, 1353, 1356, 1372, 1405, 1412, 1426, 1470, 1482, 1487, 1491, 1493, 1533, 1543, 1551, 1632, 1655, 1665, 1724, 1749, 3035, 3049, 3059, 3104, 3112, 3144, 3148, 3167, 3168, 3171, 3186, 3195, 3207, 3488, 3578, 3616, 3638
Zero-point energy: 751.6 kJ/mol
Entropy at 298.15 K (vibrations below 60 cm^-1 counted as 60): 568.7 J/(mol K)
Rotational constants (GHz): 1.149, 0.181, 0.172

**O=C(C/C=N\O)n1ncnn1, C4H5N5O2**

Vibrational wavenumbers, cm⁻¹: 36, 52, 82, 102, 161, 237, 276, 375, 406, 488, 510, 563, 674, 686, 716, 824, 842, 908, 928, 968, 982, 1021, 1056, 1112, 1131, 1204, 1212, 1276, 1298, 1315, 1338, 1374, 1417, 1428, 1502, 1712, 1842, 3065, 3096, 3217, 3298, 3843
Zero-point energy: 290.5 kJ/mol
Entropy at 298.15 K (vibrations below 60 cm^-1 counted as 60): 416.9 J/(mol K)
Rotational constants (GHz): 2.934, 0.577, 0.483